Relaxed molecules: calculated positions (Å); atoms in no particular order

atom x y z
H1 -0.50 -2.27 2.95
H2 -0.31 1.23 -2.84
C3 0.04 -0.09 0.35
H4 1.03 -1.55 2.44
C5 -0.59 -1.27 1.03
C6 -0.33 -2.55 0.24
C7 -0.02 2.12 -0.83
H8 0.74 -2.74 0.16
H9 -0.16 3.05 -2.86
C10 -0.62 0.96 -0.13
C11 1.30 2.01 -1.53
H12 -0.73 -2.47 -0.77
H13 1.79 1.05 -1.52
H14 -1.67 -1.09 1.08
H15 1.95 2.87 -1.50
H16 -0.27 -0.52 3.04
H17 1.12 -0.12 0.25
H18 -0.24 3.08 -0.39
H19 -0.79 -3.40 0.73
C20 -0.06 -1.41 2.45
H21 -1.70 0.99 -0.01
C22 0.03 2.12 -2.34

Bonds of each atom but hydrogen, with their lengths:
C3: C5 1.50, C10 1.33, H17 1.09
C5: C3 1.50, C6 1.53, H14 1.10, C20 1.52
C6: C5 1.53, H8 1.09, H12 1.09, H19 1.08
C7: C10 1.48, C11 1.50, H18 1.08, C22 1.51
C10: C3 1.33, C7 1.48, H21 1.09
C11: C7 1.50, H13 1.08, H15 1.08, C22 1.51
C20: H1 1.09, H4 1.10, C5 1.52, H16 1.09
C22: H2 1.08, C7 1.51, H9 1.08, C11 1.51

Double bond: C3=C10

SMILES: CC(C)/C=C/C1CC1

Atoms in the order of the SMILES: C20, C5, C6, C3, C10, C7, C11, C22

atom x y z
H1 -3.49 -0.53 -4.13
C2 -0.20 -0.15 -0.83
H3 4.41 1.04 1.80
C4 -0.56 0.58 4.46
C5 1.80 -1.05 1.98
C6 -0.45 0.16 1.65
C7 1.04 0.07 1.78
C8 0.25 -0.19 -3.26
C9 -0.68 -0.23 -2.22
H10 -1.45 2.40 3.85
C11 -0.96 0.12 0.24
C12 -2.04 -0.36 -2.55
S13 2.02 1.47 1.61
C14 -1.49 -0.37 -4.87
C15 -0.15 -0.25 -4.59
H16 0.57 -0.22 -5.39
C17 3.46 0.55 1.81
H18 -2.78 -0.42 -1.76
F19 -1.89 -0.43 -6.15
H20 -0.07 -0.34 4.21
H21 -0.69 0.83 5.51
H22 3.96 -1.52 2.16
H23 -0.89 -0.68 2.21
C24 -2.45 -0.42 -3.87
H25 0.86 -0.30 -0.69
H26 1.37 -2.03 2.12
C27 -0.99 1.47 3.56
H28 1.30 -0.10 -3.02
O29 -0.96 1.37 2.21
C30 3.19 -0.77 2.00
H31 -2.02 0.31 0.15

Bonds of each atom but hydrogen, with their lengths:
C2: C9 1.47, C11 1.34, H25 1.08
C4: H20 1.07, H21 1.09, C27 1.34
C5: C7 1.37, H26 1.08, C30 1.42
C6: C7 1.50, C11 1.50, H23 1.10, O29 1.43
C7: C5 1.37, C6 1.50, S13 1.72
C8: C9 1.40, C15 1.39, H28 1.08
C9: C2 1.47, C8 1.40, C12 1.41
C11: C2 1.34, C6 1.50, H31 1.08
C12: C9 1.41, H18 1.08, C24 1.38
S13: C7 1.72, C17 1.72
C14: C15 1.37, F19 1.34, C24 1.39
C15: C8 1.39, C14 1.37, H16 1.08
C17: H3 1.07, S13 1.72, C30 1.36
F19: C14 1.34
C24: H1 1.08, C12 1.38, C14 1.39
C27: C4 1.34, H10 1.08, O29 1.35
O29: C6 1.43, C27 1.35
C30: C5 1.42, C17 1.36, H22 1.09

Double bonds: C2=C11, C4=C27
Aromatic bonds: C5:C7, C5:C30, C7:S13, C8:C9, C8:C15, C9:C12, C12:C24, S13:C17, C14:C15, C14:C24, C17:C30

SMILES: C=CO[C@@H](/C=C/c1ccc(F)cc1)c1cccs1

Atoms in the order of the SMILES: C4, C27, O29, C6, C11, C2, C9, C8, C15, C14, F19, C24, C12, C7, C5, C30, C17, S13

atom x y z
H1 2.87 -0.58 1.01
C2 1.89 -0.92 0.70
H3 -2.23 0.46 -1.61
H4 0.43 -3.69 -0.60
C5 -1.67 0.34 0.45
O6 3.97 -2.63 0.50
H7 0.88 0.91 1.16
H8 -2.80 1.79 -0.59
H9 -1.33 -0.94 2.62
H10 -3.09 -0.90 2.86
C11 -0.60 -1.85 -0.12
O12 -0.29 2.85 -0.39
H13 1.30 4.18 -0.41
C14 0.01 1.86 -2.36
H15 -1.57 -2.22 -0.44
H16 -0.13 1.20 -3.20
N17 2.91 -3.07 0.10
H18 -2.11 0.41 3.48
O19 2.75 -4.19 -0.37
C20 0.81 3.40 -0.97
C21 1.04 2.84 -2.18
C22 -2.21 -0.29 2.66
C23 0.78 -0.10 0.78
C24 -0.77 1.91 -1.26
H25 1.85 3.08 -2.85
C26 0.50 -2.69 -0.21
C27 1.73 -2.20 0.20
C28 -0.48 -0.56 0.38
N29 -2.45 0.47 1.45
C30 -1.96 1.14 -0.80

Bonds of each atom but hydrogen, with their lengths:
C2: H1 1.08, C23 1.38, C27 1.38
C5: C28 1.49, N29 1.27, C30 1.51
O6: N17 1.22
C11: H15 1.09, C26 1.39, C28 1.39
O12: C20 1.36, C24 1.37
C14: H16 1.08, C21 1.43, C24 1.35
N17: O6 1.22, O19 1.23, C27 1.47
O19: N17 1.23
C20: O12 1.36, H13 1.08, C21 1.35
C21: C14 1.43, C20 1.35, H25 1.08
C22: H9 1.09, H10 1.09, H18 1.08, N29 1.45
C23: C2 1.38, H7 1.08, C28 1.40
C24: O12 1.37, C14 1.35, C30 1.49
C26: H4 1.08, C11 1.39, C27 1.39
C27: C2 1.38, N17 1.47, C26 1.39
C28: C5 1.49, C11 1.39, C23 1.40
N29: C5 1.27, C22 1.45
C30: H3 1.09, C5 1.51, H8 1.08, C24 1.49

Double bonds: C5=N29, N17=O19
Aromatic bonds: C2:C23, C2:C27, C11:C26, C11:C28, O12:C20, O12:C24, C14:C21, C14:C24, C20:C21, C23:C28, C26:C27

SMILES: C/N=C(/Cc1ccco1)c1ccc([N+](=O)[O-])cc1

Atoms in the order of the SMILES: C22, N29, C5, C30, C24, C14, C21, C20, O12, C28, C23, C2, C27, N17, O19, O6, C26, C11

atom x y z
C1 0.67 -1.76 0.75
N2 -0.97 1.12 0.42
H3 -1.82 1.28 0.94
C4 -1.07 0.99 -0.94
O5 -0.17 0.55 -1.61
H6 -3.00 2.00 -0.84
C7 0.13 0.50 1.11
H8 -2.15 2.10 -2.40
H9 2.39 -2.38 -0.36
H10 1.04 0.72 0.56
C11 -2.37 1.46 -1.54
H12 -2.91 0.59 -1.91
H13 3.14 -1.34 1.57
H14 1.75 -0.79 -0.82
N15 -0.14 -0.93 1.26
O16 2.91 -0.76 0.84
H17 0.41 -2.81 0.85
C18 1.96 -1.45 0.02
H19 0.21 0.93 2.10

Bonds of each atom but hydrogen, with their lengths:
C1: N15 1.27, H17 1.09, C18 1.51
N2: H3 1.01, C4 1.37, C7 1.44
C4: N2 1.37, O5 1.21, C11 1.51
O5: C4 1.21
C7: N2 1.44, H10 1.09, N15 1.46, H19 1.08
C11: C4 1.51, H6 1.09, H8 1.09, H12 1.09
N15: C1 1.27, C7 1.46
O16: H13 0.96, C18 1.43
C18: C1 1.51, H9 1.09, H14 1.09, O16 1.43

Double bonds: C1=N15, C4=O5

SMILES: CC(=O)NC/N=C\CO

Atoms in the order of the SMILES: C11, C4, O5, N2, C7, N15, C1, C18, O16

atom x y z
H1 -2.59 -1.08 -3.52
C2 -0.27 -1.42 -0.89
C3 1.39 0.17 0.14
H4 0.05 0.45 1.79
H5 1.59 -1.72 1.64
S6 -0.39 -0.80 -2.50
H7 -3.47 -2.26 -1.35
O8 1.87 2.66 1.41
O9 0.83 -1.96 1.12
C10 -1.45 -1.96 -0.48
O11 2.56 0.09 0.94
H12 1.83 -1.74 -0.67
H13 1.61 0.64 -0.82
C14 -2.04 -1.27 -2.62
H15 -1.22 3.04 0.92
C16 0.71 2.36 1.15
N17 -0.28 3.28 1.13
C18 -2.47 -1.88 -1.48
H19 -1.57 -2.41 0.49
H20 2.71 1.00 1.26
H21 -0.62 0.94 0.23
H22 -0.05 4.23 1.38
C23 1.00 -1.29 -0.11
C24 0.28 0.94 0.84

Bonds of each atom but hydrogen, with their lengths:
C2: S6 1.73, C10 1.36, C23 1.50
C3: O11 1.42, H13 1.09, C23 1.53, C24 1.52
S6: C2 1.73, C14 1.72
O8: C16 1.23
O9: H5 0.95, C23 1.41
C10: C2 1.36, C18 1.43, H19 1.08
O11: C3 1.42, H20 0.98
C14: H1 1.07, S6 1.72, C18 1.36
C16: O8 1.23, N17 1.35, C24 1.52
N17: H15 0.99, C16 1.35, H22 1.01
C18: H7 1.08, C10 1.43, C14 1.36
C23: C2 1.50, C3 1.53, O9 1.41, H12 1.10
C24: C3 1.52, H4 1.09, C16 1.52, H21 1.09

Double bond: O8=C16
Aromatic bonds: C2:S6, C2:C10, S6:C14, C10:C18, C14:C18

SMILES: NC(=O)C[C@@H](O)[C@@H](O)c1cccs1

Atoms in the order of the SMILES: N17, C16, O8, C24, C3, O11, C23, O9, C2, C10, C18, C14, S6

atom x y z
C1 1.88 2.44 1.61
H2 -1.20 1.19 -1.00
H3 -0.60 -2.60 0.83
H4 1.06 -0.37 2.06
O5 -0.23 1.73 1.45
H6 0.14 -0.83 -3.78
H7 2.78 2.90 1.99
H8 0.82 -1.86 0.13
H9 -1.02 0.05 2.68
H10 0.84 -2.02 2.61
C11 0.34 -1.19 2.11
H12 2.47 1.57 -0.39
H13 0.31 2.78 3.15
H14 -1.80 -0.39 0.64
C15 0.68 2.40 2.22
C16 0.45 0.19 -1.90
C17 -1.02 -0.71 -0.06
C18 0.43 1.33 0.31
C19 -0.08 -1.65 0.72
O20 -0.76 -0.84 2.93
H21 1.21 -0.55 -1.64
C22 -0.46 -0.36 -3.00
H23 -2.00 -1.95 -3.17
C24 -1.70 -1.50 -1.15
H25 -2.41 -2.24 -0.83
C26 -1.45 -1.34 -2.46
H27 -0.99 0.47 -3.48
H28 0.98 1.08 -2.27
C29 1.72 1.74 0.36
C30 -0.37 0.55 -0.67

Bonds of each atom but hydrogen, with their lengths:
C1: H7 1.08, C15 1.35, C29 1.44
O5: C15 1.37, C18 1.38
C11: H4 1.09, H10 1.09, C19 1.52, O20 1.42
C15: C1 1.35, O5 1.37, H13 1.07
C16: H21 1.09, C22 1.53, H28 1.10, C30 1.52
C17: H14 1.10, C19 1.54, C24 1.51, C30 1.54
C18: O5 1.38, C29 1.35, C30 1.49
C19: H3 1.09, H8 1.10, C11 1.52, C17 1.54
O20: H9 0.96, C11 1.42
C22: H6 1.09, C16 1.53, C26 1.49, H27 1.10
C24: C17 1.51, H25 1.07, C26 1.34
C26: C22 1.49, H23 1.09, C24 1.34
C29: C1 1.44, H12 1.07, C18 1.35
C30: H2 1.10, C16 1.52, C17 1.54, C18 1.49

Double bond: C24=C26
Aromatic bonds: C1:C15, C1:C29, O5:C15, O5:C18, C18:C29

SMILES: OCC[C@@H]1C=CCC[C@@H]1c1ccco1

Atoms in the order of the SMILES: O20, C11, C19, C17, C24, C26, C22, C16, C30, C18, C29, C1, C15, O5

atom x y z
N1 -0.37 0.95 2.95
H2 1.41 0.80 0.36
C3 -0.32 0.29 -1.74
N4 0.19 -2.13 1.09
O5 -0.43 1.72 -1.62
H6 0.63 0.03 -2.21
H7 -1.40 -0.30 0.03
O8 -0.06 3.27 -0.04
C9 -0.07 2.13 -0.39
C10 0.33 0.90 0.44
H11 0.67 -2.99 1.28
C12 -0.37 -0.24 -0.31
C13 0.31 -1.59 -0.14
C14 -0.04 0.99 1.84
O15 0.91 -2.13 -1.05
H16 -1.14 -0.06 -2.36
H17 -0.24 -1.63 1.85

Bonds of each atom but hydrogen, with their lengths:
N1: C14 1.16
C3: O5 1.44, H6 1.09, C12 1.53, H16 1.09
N4: H11 1.00, C13 1.35, H17 1.01
O5: C3 1.44, C9 1.35
O8: C9 1.19
C9: O5 1.35, O8 1.19, C10 1.54
C10: H2 1.09, C9 1.54, C12 1.53, C14 1.45
C12: C3 1.53, H7 1.09, C10 1.53, C13 1.52
C13: N4 1.35, C12 1.52, O15 1.22
C14: N1 1.16, C10 1.45
O15: C13 1.22

Double bonds: O8=C9, C13=O15
Triple bond: N1#C14

SMILES: N#C[C@@H]1C(=O)OC[C@H]1C(N)=O

Atoms in the order of the SMILES: N1, C14, C10, C9, O8, O5, C3, C12, C13, N4, O15

atom x y z
H1 1.38 0.14 1.57
O2 -0.80 -1.00 2.14
O3 -1.42 -3.08 2.15
H4 2.22 2.47 -0.30
C5 -1.29 1.20 -1.40
H6 -0.79 -1.38 -1.75
C7 -0.54 0.33 -0.41
H8 1.37 0.46 -1.49
C9 0.94 0.67 -0.52
H10 -1.19 2.28 -1.21
H11 0.77 2.44 0.80
C12 -0.99 -2.14 0.13
H13 -0.87 0.60 0.59
C14 1.84 0.50 0.66
H15 2.84 0.16 0.48
C16 -0.78 -1.12 -0.70
O17 -1.92 0.79 -2.34
H18 -1.16 -3.15 -0.20
N19 -1.07 -2.05 1.58
C20 1.46 1.88 0.20

Bonds of each atom but hydrogen, with their lengths:
O2: N19 1.22
O3: N19 1.23
C5: C7 1.52, H10 1.10, O17 1.20
C7: C5 1.52, C9 1.52, H13 1.09, C16 1.50
C9: C7 1.52, H8 1.08, C14 1.49, C20 1.50
C12: C16 1.33, H18 1.08, N19 1.45
C14: H1 1.08, C9 1.49, H15 1.07, C20 1.50
C16: H6 1.08, C7 1.50, C12 1.33
O17: C5 1.20
N19: O2 1.22, O3 1.23, C12 1.45
C20: H4 1.08, C9 1.50, H11 1.07, C14 1.50

Double bonds: O2=N19, C5=O17, C12=C16

SMILES: O=C[C@@H](/C=C\[N+](=O)[O-])C1CC1

Atoms in the order of the SMILES: O17, C5, C7, C16, C12, N19, O2, O3, C9, C14, C20